Conformers of CCO[C@H]1CC[C@H](N[C@@H]2CCC[C@H]2Sc2ccoc2)CC1, computed (isolated molecules, atoms numbered as in the SMILES, hydrogens last, ±0.4 kJ/mol):

| conformer | shape | relative energy (kJ/mol) |
| --- | --- | --- |
| 1 | C1-C2-O3-C4 -172°; C2-O3-C4-C5 167°; C6-C7-N8-C9 174°; C7-N8-C9-C10 -69°; C12-C13-S14-C15 60°; O3 on C4 equatorial; N8 on C7 equatorial | 0.00 |
| 2 | C1-C2-O3-C4 -172°; C2-O3-C4-C5 166°; C6-C7-N8-C9 173°; C7-N8-C9-C10 -72°; C12-C13-S14-C15 58°; O3 on C4 equatorial; N8 on C7 equatorial | 0.79 |
| 3 | C1-C2-O3-C4 172°; C2-O3-C4-C5 72°; C6-C7-N8-C9 84°; C7-N8-C9-C10 -87°; C12-C13-S14-C15 67°; O3 on C4 equatorial; N8 on C7 equatorial | 1.91 |
| 4 | C1-C2-O3-C4 -73°; C2-O3-C4-C5 114°; C6-C7-N8-C9 90°; C7-N8-C9-C10 -80°; C12-C13-S14-C15 66°; O3 on C4 equatorial; N8 on C7 equatorial | 9.10 |
| 5 | C1-C2-O3-C4 173°; C2-O3-C4-C5 73°; C6-C7-N8-C9 92°; C7-N8-C9-C10 -76°; C12-C13-S14-C15 -76°; O3 on C4 equatorial; N8 on C7 equatorial | 9.20 |